## Conformers of C[S@@](=O)[C@@H](O)/C=C/C(=O)CF, calculated (gas phase, atoms numbered as in the SMILES, hydrogens last, machine-learned potential, ±0.4 kJ/mol)

| conformer | shape | energy above the lowest (kJ/mol) |
| --- | --- | --- |
| 1 | C1-S2-C4-O5 -71°; S2-C4-O5-H16 -36°; S2-C4-C6-C7 -118°; C6-C7-C8-O9 -5°; C7-C8-C10-F11 6°; hydrogen bond O5-H···O3 2.00 Å | 0.00 |
| 2 | C1-S2-C4-O5 -71°; S2-C4-O5-H16 -36°; S2-C4-C6-C7 90°; C6-C7-C8-O9 7°; C7-C8-C10-F11 1°; hydrogen bond O5-H···O3 2.00 Å | 2.81 |
| 3 | C1-S2-C4-O5 -72°; S2-C4-O5-H16 -35°; S2-C4-C6-C7 -119°; C6-C7-C8-O9 166°; C7-C8-C10-F11 -40°; hydrogen bond O5-H···O3 1.99 Å | 4.70 |
| 4 | C1-S2-C4-O5 -72°; S2-C4-O5-H16 -35°; S2-C4-C6-C7 91°; C6-C7-C8-O9 -166°; C7-C8-C10-F11 41°; hydrogen bond O5-H···O3 1.99 Å | 5.92 |
| 5 | C1-S2-C4-O5 -71°; S2-C4-O5-H16 -35°; S2-C4-C6-C7 90°; C6-C7-C8-O9 178°; C7-C8-C10-F11 -179°; hydrogen bond O5-H···O3 1.99 Å | 13.49 |